# Vibrations (calculated, gas phase, harmonic)

## C#CC/C=C\C(=C)c1ccc(C#N)cc1, C14H11N

Harmonic vibrations (cm^-1): 27, 42, 56, 76, 98, 142, 180, 216, 228, 285, 335, 355, 369, 410, 429, 475, 488, 547, 560, 568, 638, 649, 651, 659, 701, 743, 762, 795, 818, 856, 866, 920, 939, 945, 973, 981, 993, 1001, 1038, 1061, 1118, 1133, 1200, 1224, 1224, 1275, 1294, 1318, 1330, 1339, 1431, 1437, 1458, 1477, 1546, 1600, 1657, 1661, 1693, 2175, 2280, 3048, 3097, 3147, 3150, 3174, 3191, 3195, 3210, 3212, 3244, 3463
Zero-point energy: 531.6 kJ/mol
Entropy at 298.15 K (vibrations below 60 cm^-1 counted as 60): 493.7 J/(mol K)
Rotational constants (GHz): 2.344, 0.230, 0.216

## C[C@@H](Cl)[C@@H]1CCOC[C@H](S(C)(=O)=O)C1, C9H17ClO3S

Harmonic vibrations (cm^-1): 42, 57, 69, 93, 122, 180, 183, 192, 220, 247, 250, 271, 287, 321, 326, 366, 367, 411, 424, 486, 500, 538, 554, 602, 704, 752, 784, 844, 857, 884, 926, 944, 961, 971, 990, 1008, 1041, 1053, 1063, 1118, 1134, 1146, 1162, 1181, 1192, 1227, 1255, 1265, 1273, 1310, 1324, 1334, 1346, 1349, 1358, 1368, 1377, 1402, 1407, 1412, 1427, 1429, 1460, 1462, 1478, 1491, 1496, 1504, 1509, 1514, 3008, 3016, 3029, 3041, 3050, 3052, 3061, 3067, 3082, 3088, 3090, 3114, 3115, 3131, 3144, 3166, 3178
Zero-point energy: 688.0 kJ/mol
Entropy at 298.15 K (vibrations below 60 cm^-1 counted as 60): 512.8 J/(mol K)
Rotational constants (GHz): 0.699, 0.396, 0.289

## C[C@@H](Cl)[C@H]1CCOC[C@@H](S(C)(=O)=O)C1, C9H17ClO3S

Harmonic vibrations (cm^-1): 46, 50, 71, 108, 143, 160, 186, 199, 225, 241, 249, 264, 289, 311, 329, 357, 382, 450, 468, 480, 518, 528, 598, 632, 674, 719, 789, 839, 853, 901, 906, 946, 967, 975, 990, 1033, 1040, 1052, 1068, 1104, 1121, 1149, 1162, 1177, 1186, 1213, 1266, 1276, 1288, 1296, 1315, 1332, 1347, 1353, 1360, 1366, 1375, 1398, 1404, 1417, 1425, 1429, 1455, 1461, 1481, 1497, 1499, 1504, 1509, 1520, 3006, 3021, 3028, 3036, 3045, 3047, 3053, 3067, 3087, 3089, 3098, 3101, 3106, 3126, 3145, 3170, 3185
Zero-point energy: 688.6 kJ/mol
Entropy at 298.15 K (vibrations below 60 cm^-1 counted as 60): 509.4 J/(mol K)
Rotational constants (GHz): 1.010, 0.296, 0.261

## C[C@@H](Cl)[C@H]1CCOC[C@H](S(C)(=O)=O)C1, C9H17ClO3S

Harmonic vibrations (cm^-1): 44, 51, 64, 122, 138, 160, 180, 211, 229, 236, 264, 285, 316, 330, 367, 369, 401, 421, 453, 476, 501, 536, 598, 627, 693, 740, 776, 798, 857, 872, 900, 950, 970, 977, 1009, 1011, 1040, 1047, 1068, 1099, 1118, 1162, 1171, 1174, 1181, 1217, 1246, 1262, 1284, 1311, 1318, 1331, 1344, 1357, 1358, 1369, 1383, 1398, 1411, 1416, 1418, 1434, 1457, 1466, 1479, 1494, 1501, 1506, 1510, 1525, 3000, 3023, 3026, 3043, 3046, 3047, 3062, 3066, 3086, 3098, 3099, 3103, 3125, 3128, 3141, 3169, 3181
Zero-point energy: 689.2 kJ/mol
Entropy at 298.15 K (vibrations below 60 cm^-1 counted as 60): 506.0 J/(mol K)
Rotational constants (GHz): 0.818, 0.392, 0.307